Electron affinities of radicals (computed, gas phase, 298.15 K, ±2 kJ/mol)

radical	anion	electron affinity (kJ/mol)
O=C1OC(O)C[C]1Cc1ccccc1	O=C1OC(O)C[C-]1Cc1ccccc1	195
CP([CH]S(C)(=O)=O)n1nnc(N=C(Cl)c2ncco2)n1	CP([CH-]S(C)(=O)=O)n1nnc(N=C(Cl)c2ncco2)n1	338
[CH2]S(=O)(=O)CP(C)n1nnc(N=C(Cl)c2ncco2)n1	[CH2-]S(=O)(=O)CP(C)n1nnc(N=C(Cl)c2ncco2)n1	282
CSC1CO[C](C(C)=O)C1	CSC1CO[C-](C(C)=O)C1	133
[CH2]C(=O)C1CC(SC)CO1	[CH2-]C(=O)C1CC(SC)CO1	203
[C]#CCCOC(=O)C=C	[C-]#CCCOC(=O)C=C	300
[NH]C(=O)C1CCN(O)CC1	[NH-]C(=O)C1CCN(O)CC1	284
NC(=O)[C]1CCN(O)CC1	NC(=O)[C-]1CCN(O)CC1	147
NC(=O)C1CCN([O])CC1	NC(=O)C1CCN([O-])CC1	95
C=CCOC(=O)[CH]P(=O)(O)O	C=CCOC(=O)[CH-]P(=O)(O)O	311
C=CCOC(=O)CP([O])(=O)O	C=CCOC(=O)CP(=O)([O-])O	438
[CH2]C(=O)C1(N(CNN)c2ncc[nH]2)CCCNCCC1S(N)(=O)=O	[CH2-]C(=O)C1(N(CNN)c2ncc[nH]2)CCCNCCC1S(N)(=O)=O	214
CC(=O)C1(N(C[N]N)c2ncc[nH]2)CCCNCCC1S(N)(=O)=O	CC(=O)C1(N(C[N-]N)c2ncc[nH]2)CCCNCCC1S(N)(=O)=O	133
CC(=O)C1(N(CNN)C2=NC=C[N]2)CCCNCCC1S(N)(=O)=O	CC(=O)C1(N(CNN)c2ncc[n-]2)CCCNCCC1S(N)(=O)=O	257
CC(=O)C1(N(CNN)c2ncc[nH]2)CCC[N]CCC1S(N)(=O)=O	CC(=O)C1(N(CNN)c2ncc[nH]2)CCC[N-]CCC1S(N)(=O)=O	149
CC(=O)C1(N(CNN)c2ncc[nH]2)CCCNCC[C]1S(N)(=O)=O	CC(=O)C1(N(CNN)c2ncc[nH]2)CCCNCC[C-]1S(N)(=O)=O	224
CC(=O)C1(N(CNN)c2ncc[nH]2)CCCNCCC1S([NH])(=O)=O	CC(=O)C1(N(CNN)c2ncc[nH]2)CCCNCCC1S([NH-])(=O)=O	367
O=C[C]1CCC(=O)C(F)C1	O=C[C-]1CCC(=O)C(F)C1	219
O=CC1C[CH]C(=O)C(F)C1	O=CC1C[CH-]C(=O)C(F)C1	213
O=CC1CCC(=O)[C](F)C1	O=CC1CCC(=O)[C-](F)C1	183
COC(=O)[CH]OCS(C)(=O)=O	COC(=O)[CH-]OCS(C)(=O)=O	202
COC(=O)CO[CH]S(C)(=O)=O	COC(=O)CO[CH-]S(C)(=O)=O	188
[CH2]S(=O)(=O)COCC(=O)OC	[CH2-]S(=O)(=O)COCC(=O)OC	236
C[N]C(=O)OCC(C)C	C[N-]C(=O)OCC(C)C	251